Calculated positions (Å) and forces (eV/Å, ±0.009), distorted molecules. Atoms in the order of the SMILES, hydrogens last

## C=C(C)N[C@@H](C(=O)O)C1CC1

Energy above the relaxed shape: 7.253 eV

C1: at (1.112, 1.534, 1.391); force (-0.904, 0.943, 3.527)
C2: at (-0.272, 1.141, 1.546); force (17.945, -5.918, -9.804)
C3: at (-1.154, 1.766, 2.150); force (-7.384, 2.099, 10.402)
N4: at (-0.541, 0.192, 0.511); force (-4.908, -1.928, 2.770)
C5: at (0.280, -0.864, 0.052); force (5.035, 2.920, -1.957)
C6: at (-0.315, -2.126, 0.009); force (-2.892, -5.955, -2.188)
O7: at (-1.476, -2.414, 0.180); force (-0.777, 1.278, 1.289)
O8: at (0.404, -3.209, -0.544); force (-0.700, -2.054, 1.463)
C9: at (0.727, -0.504, -1.605); force (4.445, -4.406, 6.314)
C10: at (-0.349, -0.115, -2.431); force (7.858, 2.206, -0.647)
C11: at (0.694, 0.911, -1.889); force (-1.363, -0.621, -0.180)
H12: at (1.475, 2.361, 2.238); force (-0.647, -2.209, -2.560)
H13: at (1.908, 0.948, 0.791); force (-1.654, 1.254, 1.113)
H14: at (-0.818, 2.392, 2.917); force (0.830, 1.616, 0.486)
H15: at (-1.746, 2.163, 1.505); force (-4.340, 3.030, -3.493)
H16: at (-1.731, 1.083, 2.810); force (-0.514, -0.082, -0.552)
H17: at (-1.283, -0.363, 1.019); force (-0.138, 0.641, -1.436)
H18: at (1.239, -1.005, 0.632); force (-0.617, 0.485, -0.624)
H19: at (-0.173, -4.154, -0.344); force (2.019, 4.515, -0.758)
H20: at (1.727, -1.275, -1.779); force (-3.224, 2.414, -0.257)
H21: at (-1.156, -0.084, -2.017); force (-9.312, 0.224, 4.045)
H22: at (-0.151, -0.515, -3.290); force (-0.026, -1.438, -5.482)
H23: at (1.414, 1.163, -2.573); force (1.467, 1.093, -1.484)
H24: at (0.411, 1.636, -1.146); force (-0.202, -0.106, 0.014)

## CO[C@@H]1C=C1c1ccc(C)cc1

Energy above the relaxed shape: 1.604 eV

C1: at (2.986, -3.263, 1.232); force (0.123, 2.474, 1.571)
O2: at (1.795, -2.493, 0.868); force (2.941, 0.079, -0.512)
C3: at (2.334, -1.305, 0.265); force (-3.775, -0.063, -0.290)
C4: at (2.493, -0.105, 1.018); force (-0.290, 2.400, 1.594)
C5: at (1.335, -0.143, 0.302); force (6.031, -0.164, 3.481)
C6: at (0.148, 0.479, 0.045); force (-3.753, -1.699, -2.669)
C7: at (-0.715, -0.354, -0.776); force (-0.670, 2.549, -0.108)
C8: at (-1.933, 0.210, -1.228); force (0.063, 0.487, 1.489)
C9: at (-2.343, 1.499, -0.733); force (-0.643, -0.527, -1.544)
C10: at (-3.712, 2.101, -1.163); force (1.523, -2.499, -0.451)
C11: at (-1.463, 2.262, 0.041); force (-2.508, 0.976, -0.246)
C12: at (-0.290, 1.741, 0.427); force (0.315, -2.346, -1.054)
H13: at (3.636, -3.490, 0.403); force (-0.029, -0.062, -0.518)
H14: at (3.641, -2.670, 2.025); force (-1.379, -1.106, -1.477)
H15: at (2.588, -4.121, 1.675); force (-0.174, -1.442, 0.679)
H16: at (2.760, -1.386, -0.688); force (1.112, -1.101, -1.098)
H17: at (3.158, 0.432, 1.815); force (-1.461, -1.179, -1.776)
H18: at (-0.356, -1.305, -1.133); force (-0.046, -0.133, 0.129)
H19: at (-2.638, -0.364, -1.833); force (0.320, 0.208, 0.075)
H20: at (-3.610, 3.128, -1.250); force (0.051, 2.036, -0.093)
H21: at (-4.019, 1.700, -2.145); force (0.100, 0.097, 0.522)
H22: at (-4.449, 1.860, -0.432); force (-0.635, -0.119, 0.457)
H23: at (-1.770, 3.277, 0.401); force (0.307, -1.051, -0.452)
H24: at (0.314, 2.272, 1.011); force (2.478, 2.184, 2.292)

## FC(F)(F)[SiH2]OCc1ccco1

Energy above the relaxed shape: 1.336 eV

F1: at (1.118, 1.889, -1.338); force (-0.244, -0.339, 1.441)
C2: at (0.301, 2.680, -0.522); force (3.685, -1.374, 0.837)
F3: at (1.271, 3.528, 0.133); force (-2.053, -0.975, -1.096)
F4: at (-0.347, 3.304, -1.422); force (-1.843, 2.477, -0.876)
Si5: at (-0.768, 1.710, 0.807); force (3.107, -2.598, -1.150)
O6: at (0.351, 0.764, 1.672); force (-2.615, 2.165, -0.459)
C7: at (1.051, -0.381, 1.216); force (1.638, 1.402, 3.736)
C8: at (0.318, -1.168, 0.315); force (0.467, -0.020, -0.453)
C9: at (0.435, -1.371, -0.977); force (0.906, -1.151, -3.490)
C10: at (-0.578, -2.328, -1.392); force (-1.046, 0.840, 3.680)
C11: at (-1.322, -2.534, -0.201); force (1.297, 0.247, -0.958)
O12: at (-0.691, -1.801, 0.820); force (-3.539, -2.499, 0.471)
H13: at (-1.692, 0.908, -0.036); force (-0.018, 0.202, 0.348)
H14: at (-1.287, 2.711, 1.599); force (-0.884, 1.202, 1.315)
H15: at (1.969, 0.032, 0.878); force (0.910, -0.275, -1.029)
H16: at (1.310, -0.884, 2.200); force (-0.393, -0.036, -1.326)
H17: at (1.269, -1.013, -1.577); force (-0.451, 0.046, 0.077)
H18: at (-0.788, -2.746, -2.336); force (-0.057, -0.257, -0.764)
H19: at (-2.188, -3.177, 0.092); force (1.132, 0.940, -0.307)

## CC(=O)ONCP(C)C

Energy above the relaxed shape: 3.073 eV

C1: at (1.681, -0.954, 3.317); force (-1.329, -0.817, 1.335)
C2: at (1.217, -0.345, 2.077); force (0.028, 7.167, -2.216)
O3: at (1.332, 0.997, 1.945); force (-0.959, -7.195, -0.368)
O4: at (0.680, -1.206, 1.058); force (3.705, 0.788, 4.068)
N5: at (0.445, -0.558, -0.162); force (-0.427, 0.584, 0.258)
C6: at (-0.938, -0.350, 0.033); force (-3.157, 0.433, -2.679)
P7: at (-1.658, 0.541, -1.484); force (-0.594, -0.091, 0.172)
C8: at (-0.574, 1.983, -1.618); force (-0.886, -0.285, -1.291)
C9: at (-0.910, -0.394, -2.848); force (-12.017, -0.822, -2.433)
H10: at (2.238, -0.389, 4.076); force (-0.045, 0.496, -1.143)
H11: at (2.207, -1.818, 3.034); force (0.792, -1.382, 0.012)
H12: at (0.790, -1.277, 3.880); force (0.142, -0.242, -0.309)
H13: at (0.882, 0.370, -0.125); force (0.284, -0.292, 0.424)
H14: at (-1.286, 0.204, 0.913); force (0.614, 0.128, 0.034)
H15: at (-1.485, -1.322, 0.057); force (0.562, 0.546, -0.067)
H16: at (0.401, 1.620, -1.772); force (1.469, -0.144, -0.310)
H17: at (-0.613, 2.477, -0.700); force (-0.065, 1.499, 1.167)
H18: at (-0.886, 2.559, -2.518); force (0.203, -0.111, 0.969)
H19: at (0.006, -0.587, -2.819); force (7.658, -1.780, 0.123)
H20: at (-1.680, -1.407, -2.749); force (2.673, 2.143, -0.453)
H21: at (-1.330, 0.002, -3.925); force (1.347, -0.625, 2.705)

## Cc1ccc([C@H]2C=C[C@@H](C#N)C=C2)cc1

Energy above the relaxed shape: 7.610 eV

C1: at (4.395, -0.567, -0.994); force (-1.677, 3.070, 0.132)
C2: at (2.941, -0.392, -0.392); force (1.142, -0.903, -1.579)
C3: at (2.758, -0.650, 0.979); force (-3.483, 0.318, -4.094)
C4: at (1.424, -0.708, 1.458); force (1.368, 2.565, 0.648)
C5: at (0.424, -0.166, 0.709); force (-3.213, -0.851, -4.609)
C6: at (-1.083, 0.013, 1.251); force (4.404, -0.275, 2.904)
C7: at (-1.564, 1.394, 1.031); force (4.119, 0.024, 2.568)
C8: at (-2.622, 1.616, 0.361); force (-3.746, 3.035, -2.351)
C9: at (-3.539, 0.472, -0.245); force (-5.576, 15.940, 2.930)
C10: at (-3.897, 0.807, -1.509); force (-1.282, 3.197, -16.163)
N11: at (-3.988, 1.047, -2.831); force (0.528, -1.976, 11.289)
C12: at (-3.220, -0.683, -0.041); force (11.834, -17.673, 6.033)
C13: at (-1.874, -1.035, 0.702); force (-6.082, 0.647, -3.437)
C14: at (0.521, -0.113, -0.822); force (6.451, -0.777, 5.678)
C15: at (1.851, -0.195, -1.334); force (-1.748, -0.586, 6.526)
H16: at (4.928, -1.175, -0.365); force (1.280, -1.814, 1.362)
H17: at (4.417, -0.929, -1.998); force (-0.319, -0.466, -0.577)
H18: at (4.996, 0.377, -1.019); force (-0.777, -0.390, 0.062)
H19: at (3.561, -0.788, 1.562); force (2.667, -0.664, 2.132)
H20: at (1.309, -0.558, 2.514); force (-0.216, -0.819, 0.651)
H21: at (-0.826, -0.230, 2.386); force (-1.069, 0.747, -1.696)
H22: at (-0.891, 2.241, 1.438); force (-1.342, -1.455, -0.749)
H23: at (-2.857, 2.759, 0.212); force (-0.233, -2.640, -0.140)
H24: at (-4.611, 0.641, 0.292); force (1.383, 0.137, -0.434)
H25: at (-3.585, -1.594, -0.448); force (-0.915, -0.127, -0.485)
H26: at (-1.471, -2.045, 0.734); force (-0.577, 0.083, -0.011)
H27: at (-0.200, 0.156, -1.429); force (-3.857, 1.160, -2.554)
H28: at (2.007, 0.001, -2.292); force (0.938, 0.495, -4.036)

## C#C[C@@H](C=C)N/C=C/CC(=O)O

Energy above the relaxed shape: 7.439 eV

C1: at (0.113, 0.148, 2.600); force (7.909, -0.760, -10.563)
C2: at (1.047, 0.067, 1.346); force (-25.408, 2.931, 35.976)
C3: at (1.670, -0.010, 0.430); force (15.873, -1.654, -22.789)
C4: at (3.108, -0.345, 0.733); force (1.451, -0.189, -0.445)
C5: at (3.598, -0.592, 1.944); force (-0.130, 0.035, -0.067)
N6: at (1.173, -0.976, -0.538); force (-0.047, -0.852, -1.546)
C7: at (-0.073, -0.773, -1.124); force (-0.006, 0.000, 0.015)
C8: at (-0.816, 0.338, -1.076); force (0.020, 0.029, -0.015)
C9: at (-2.091, 0.458, -1.843); force (-0.018, -0.009, -0.043)
C10: at (-3.256, 0.868, -0.980); force (-0.012, 0.022, 0.025)
O11: at (-3.194, 1.329, 0.128); force (0.004, -0.007, -0.008)
O12: at (-4.431, 0.687, -1.625); force (0.021, -0.018, -0.028)
H13: at (-0.535, 0.212, 3.439); force (-0.121, 0.048, 0.169)
H14: at (1.652, 0.964, -0.069); force (0.478, 0.417, -0.822)
H15: at (3.744, -0.385, -0.142); force (0.036, -0.016, -0.039)
H16: at (2.968, -0.556, 2.822); force (-0.047, 0.035, 0.027)
H17: at (4.643, -0.829, 2.079); force (-0.011, -0.019, -0.051)
H18: at (1.324, -1.927, -0.240); force (0.016, -0.015, 0.105)
H19: at (-0.409, -1.622, -1.710); force (0.009, 0.000, 0.046)
H20: at (-0.532, 1.180, -0.462); force (-0.016, 0.006, 0.031)
H21: at (-2.024, 1.216, -2.629); force (0.002, -0.002, 0.004)
H22: at (-2.348, -0.475, -2.346); force (0.009, 0.008, 0.005)
H23: at (-5.117, 1.001, -1.024); force (-0.009, 0.011, 0.016)

## O=C(O)C[C@@H](O)[C@@H](O)C(=O)O

Energy above the relaxed shape: 0.207 eV

O1: at (0.683, 1.963, 1.085); force (0.746, -0.188, -0.344)
C2: at (1.622, 1.372, 0.570); force (-0.474, 0.035, 0.362)
O3: at (2.882, 1.789, 0.656); force (-0.034, 1.509, 0.816)
C4: at (1.529, 0.083, -0.184); force (-0.512, 0.198, 0.053)
C5: at (0.122, -0.162, -0.775); force (1.922, -2.910, 0.956)
O6: at (0.370, -1.080, -1.846); force (-1.678, 0.089, 0.129)
C7: at (-0.822, -0.832, 0.257); force (-0.122, 0.807, -0.378)
O8: at (-0.979, -0.118, 1.471); force (-0.083, -0.161, -0.021)
C9: at (-2.193, -1.007, -0.390); force (-0.072, -0.999, -2.141)
O10: at (-2.350, -1.510, -1.506); force (0.542, 0.629, 1.442)
O11: at (-3.213, -0.582, 0.304); force (-0.322, 0.282, 0.569)
H12: at (2.873, 2.635, 1.185); force (0.024, -1.174, -0.698)
H13: at (1.849, -0.710, 0.504); force (-0.202, 0.029, -0.213)
H14: at (2.254, 0.115, -0.994); force (-0.049, -0.079, -0.081)
H15: at (-0.270, 0.733, -1.118); force (-0.966, 1.873, -0.751)
H16: at (-0.542, -1.402, -2.106); force (1.155, 0.307, 0.187)
H17: at (-0.445, -1.824, 0.467); force (0.228, -0.264, 0.062)
H18: at (-0.537, 0.749, 1.417); force (-0.010, -0.096, -0.140)
H19: at (-2.819, -0.213, 1.114); force (-0.094, 0.115, 0.190)

## C[C@@H](CCC(N)=O)C(=O)N=[N+]=[N-]

Energy above the relaxed shape: 0.314 eV

C1: at (-0.873, 0.122, 2.227); force (-2.081, 0.944, -1.936)
C2: at (-0.264, 0.251, 0.843); force (1.374, -0.665, -0.186)
C3: at (0.266, -1.162, 0.377); force (-1.116, 0.557, 1.578)
C4: at (0.990, -1.154, -0.900); force (1.382, -0.076, -2.388)
C5: at (2.292, -0.332, -0.825); force (-1.266, 1.198, -0.371)
N6: at (2.230, 0.926, -1.410); force (-1.321, -1.089, -0.038)
O7: at (3.272, -0.722, -0.244); force (0.610, -0.417, 0.245)
C8: at (-1.167, 0.790, -0.238); force (0.847, 0.279, 0.837)
O9: at (-0.808, 1.551, -1.117); force (-0.235, -0.344, 0.089)
N10: at (-2.469, 0.283, -0.099); force (-0.241, 0.309, -0.736)
N11: at (-3.177, 0.708, -1.052); force (-1.974, 0.149, -1.092)
N12: at (-3.952, 1.001, -1.834); force (1.491, -0.405, 1.267)
H13: at (-0.207, -0.199, 2.942); force (1.733, -0.641, 1.413)
H14: at (-1.678, -0.595, 2.165); force (-0.342, -0.193, 0.200)
H15: at (-1.300, 1.077, 2.521); force (-0.027, 0.009, 0.211)
H16: at (0.610, 0.911, 0.907); force (-0.239, 0.013, -0.238)
H17: at (-0.616, -1.818, 0.322); force (0.353, 0.001, 0.115)
H18: at (0.937, -1.501, 1.178); force (-0.269, -0.106, -0.184)
H19: at (0.384, -0.793, -1.753); force (0.100, 0.003, 0.487)
H20: at (1.315, -2.165, -1.209); force (-0.197, 0.314, 0.399)
H21: at (3.005, 1.511, -1.216); force (0.449, 0.536, 0.072)
H22: at (1.309, 1.342, -1.620); force (0.968, -0.377, 0.257)